Computed positions (Å) and forces (eV/Å, ±0.009), a distorted molecule. Atoms in the order of the SMILES, hydrogens last

**C#CCCO[SiH2]C(=C)C**

Energy above the relaxed shape: 0.471 eV

C1: at (2.522, -3.365, 1.641); force (-0.864, 3.803, -4.421)
C2: at (2.336, -2.550, 0.691); force (0.602, -3.692, 4.480)
C3: at (2.045, -1.560, -0.315); force (0.628, 0.012, -0.823)
C4: at (1.177, -0.438, 0.206); force (1.048, 1.159, -0.245)
O5: at (0.978, 0.497, -0.872); force (0.762, -1.710, 0.186)
Si6: at (0.090, 1.808, -0.682); force (-1.418, 1.674, 0.068)
C7: at (-1.670, 1.354, -0.185); force (-0.612, 1.530, 2.061)
C8: at (-2.226, 1.894, 0.981); force (0.944, -2.122, -3.189)
C9: at (-2.456, 0.457, -1.076); force (-1.418, -0.205, 0.278)
H10: at (2.709, -4.060, 2.395); force (0.161, -0.558, 0.593)
H11: at (1.561, -2.043, -1.168); force (-0.030, 0.118, 0.052)
H12: at (3.019, -1.182, -0.679); force (-0.584, 0.142, 0.064)
H13: at (0.249, -0.807, 0.599); force (-0.605, -0.201, 0.041)
H14: at (1.706, 0.092, 1.018); force (-0.205, -0.278, -0.167)
H15: at (0.077, 2.540, -2.009); force (0.100, -0.404, 0.601)
H16: at (0.614, 2.686, 0.406); force (0.016, -0.122, -0.194)
H17: at (-1.614, 2.458, 1.605); force (0.757, 1.046, 1.009)
H18: at (-3.216, 1.638, 1.308); force (-0.348, 0.003, 0.002)
H19: at (-2.624, 0.891, -2.077); force (0.172, -0.179, 0.362)
H20: at (-3.467, 0.258, -0.611); force (1.005, 0.060, -0.603)
H21: at (-1.929, -0.491, -1.195); force (-0.108, -0.079, -0.155)